# Computed conformers (isolated molecules, atoms numbered as in the SMILES, hydrogens last, machine-learned potential, ±0.4 kJ/mol)

## O=C(O)N(CCO)C1CCC1

conformer: shape | ΔE (kJ/mol)
1: O1-C2-O3-H12 -2°; O1-C2-N4-C5 -7°; C2-N4-C5-C6 80°; N4-C5-C6-O7 -81°; C5-C6-O7-H17 29°; hydrogen bond O7-H···O1 1.88 Å | 0.0
2: O1-C2-O3-H12 0°; O1-C2-N4-C5 -11°; C2-N4-C5-C6 -84°; N4-C5-C6-O7 52°; C5-C6-O7-H17 35°; hydrogen bond O7-H···O1 2.17 Å | 3.0
3: O1-C2-O3-H12 1°; O1-C2-N4-C5 10°; C2-N4-C5-C6 78°; N4-C5-C6-O7 65°; C5-C6-O7-H17 -173° | 7.4
4: O1-C2-O3-H12 0°; O1-C2-N4-C5 1°; C2-N4-C5-C6 85°; N4-C5-C6-O7 65°; C5-C6-O7-H17 -171° | 8.9
5: O1-C2-O3-H12 1°; O1-C2-N4-C5 8°; C2-N4-C5-C6 76°; N4-C5-C6-O7 62°; C5-C6-O7-H17 -82° | 10.6

## CC(C)[C@@H](C)CCCc1ccccc1

1: C1-C2-C4-C5 58°; C2-C4-C6-C7 55°; C4-C6-C7-C8 177°; C6-C7-C8-C9 62°; C7-C8-C9-C10 -110° | 0.0
2: C1-C2-C4-C5 -58°; C2-C4-C6-C7 166°; C4-C6-C7-C8 -176°; C6-C7-C8-C9 -63°; C7-C8-C9-C10 104° | 1.3
3: C1-C2-C4-C5 -65°; C2-C4-C6-C7 54°; C4-C6-C7-C8 173°; C6-C7-C8-C9 179°; C7-C8-C9-C10 -90° | 1.4
4: C1-C2-C4-C5 -68°; C2-C4-C6-C7 170°; C4-C6-C7-C8 -175°; C6-C7-C8-C9 64°; C7-C8-C9-C10 74° | 1.5
5: C1-C2-C4-C5 67°; C2-C4-C6-C7 168°; C4-C6-C7-C8 -176°; C6-C7-C8-C9 -180°; C7-C8-C9-C10 90° | 2.0

## CC(=O)N1CC[C@@H](/N=C/Oc2ccccc2)S1

1: C1-C2-N4-C5 -163°; C6-C7-N8-C9 -116°; N8-C9-O10-C11 7°; C9-O10-C11-C12 117° | 0.0
2: C1-C2-N4-C5 -172°; C6-C7-N8-C9 114°; N8-C9-O10-C11 162°; C9-O10-C11-C12 -45° | 0.5
3: C1-C2-N4-C5 -171°; C6-C7-N8-C9 123°; N8-C9-O10-C11 4°; C9-O10-C11-C12 89° | 2.9
4: C1-C2-N4-C5 -171°; C6-C7-N8-C9 121°; N8-C9-O10-C11 2°; C9-O10-C11-C12 -89° | 3.0
5: C1-C2-N4-C5 -165°; C6-C7-N8-C9 -135°; N8-C9-O10-C11 -1°; C9-O10-C11-C12 -116° | 4.9

## CN(C)[C@@H]1CC(=O)N(C2CC2)C1

1: C1-N2-C4-C5 -61°; C6-N8-C9-C10 130° | 0.0
2: C1-N2-C4-C5 -60°; C6-N8-C9-C10 -48° | 2.3
3: C1-N2-C4-C5 -171°; C6-N8-C9-C10 121° | 6.8
4: C1-N2-C4-C5 -76°; C6-N8-C9-C10 130° | 9.0
5: C1-N2-C4-C5 -61°; C6-N8-C9-C10 36° | 9.5

## Nc1ccc(NC(=O)Nc2ccc(F)cc2)cc1

1: H19-N1-C2-C3 -157°; C4-C5-N6-C7 79°; C5-N6-C7-O8 172°; N6-C7-N9-C10 -180°; C7-N9-C10-C11 8° | 0.0
2: H19-N1-C2-C3 26°; C4-C5-N6-C7 -93°; C5-N6-C7-O8 167°; N6-C7-N9-C10 179°; C7-N9-C10-C11 5° | 0.1
3: H19-N1-C2-C3 -26°; C4-C5-N6-C7 -77°; C5-N6-C7-O8 173°; N6-C7-N9-C10 -179°; C7-N9-C10-C11 -4° | 0.1
4: H19-N1-C2-C3 -157°; C4-C5-N6-C7 -171°; C5-N6-C7-O8 0°; N6-C7-N9-C10 -6°; C7-N9-C10-C11 -117° | 6.3
5: H19-N1-C2-C3 27°; C4-C5-N6-C7 14°; C5-N6-C7-O8 -2°; N6-C7-N9-C10 178°; C7-N9-C10-C11 15° | 8.4

## CCOC[C@@H]1NCCC[C@H]1B(O)O

1: C1-C2-O3-C4 -178°; C2-O3-C4-C5 178°; O3-C4-C5-N6 -59°; C9-C10-B11-O12 -98°; C10-B11-O12-H30 -3°; C4 on C5 equatorial; B11 on C10 equatorial | 0.0
2: C1-C2-O3-C4 -178°; C2-O3-C4-C5 -172°; O3-C4-C5-N6 79°; C9-C10-B11-O12 17°; C10-B11-O12-H30 -1°; C4 on C5 equatorial; B11 on C10 equatorial; hydrogen bond O13-H···O3 1.99 Å | 1.6
3: C1-C2-O3-C4 -180°; C2-O3-C4-C5 -172°; O3-C4-C5-N6 -180°; C9-C10-B11-O12 59°; C10-B11-O12-H30 -179°; C4 on C5 equatorial; B11 on C10 equatorial | 3.0
4: C1-C2-O3-C4 -180°; C2-O3-C4-C5 178°; O3-C4-C5-N6 -60°; C9-C10-B11-O12 -98°; C10-B11-O12-H30 -3°; C4 on C5 equatorial; B11 on C10 equatorial | 8.0
5: C1-C2-O3-C4 179°; C2-O3-C4-C5 -171°; O3-C4-C5-N6 -179°; C9-C10-B11-O12 62°; C10-B11-O12-H30 11°; C4 on C5 equatorial; B11 on C10 equatorial | 12.9